Conformers (calculated, gas phase, atoms numbered as in the SMILES, hydrogens last, machine-learned potential, ±0.004 eV):

C#C[C@H]1C[C@H](NC(C)=O)OC1=O:

conformer: shape, ΔE (eV)
- 1: C4-C5-N6-C7 -53°; C5-N6-C7-C8 -170°, 0.000
- 2: C4-C5-N6-C7 168°; C5-N6-C7-C8 -14°, 0.065
- 3: C4-C5-N6-C7 -58°; C5-N6-C7-C8 -169°, 0.082
- 4: C4-C5-N6-C7 76°; C5-N6-C7-C8 173°, 0.088
- 5: C4-C5-N6-C7 174°; C5-N6-C7-C8 -13°, 0.104

FC(F)(F)[C@H]1CCC[C@H]1C1CC1:

- 1: F1-C2-C5-C6 54°; C8-C9-C10-C11 -82°, 0.000
- 2: F1-C2-C5-C6 65°; C8-C9-C10-C11 -83°, 0.000
- 3: F1-C2-C5-C6 -64°; C8-C9-C10-C11 -40°, 0.062
- 4: F1-C2-C5-C6 -50°; C8-C9-C10-C11 -46°, 0.063
- 5: F1-C2-C5-C6 -173°; C8-C9-C10-C11 168°, 0.231